Wheel of single atoms of H, O and Si, Si9H8O9, computed

Start (Å):
Si 3.87 0.12 -0.04
O 3.61 1.26 -0.02
Si 1.95 3.41 -0.05
O 0.69 3.73 -0.01
H -0.61 3.81 -0.06
Si -1.86 3.38 0.02
O -2.93 2.42 0.07
H -3.49 1.43 0.04
Si -3.89 0.10 0.03
O -3.54 -1.35 0.11
H -2.89 -2.44 0.08
Si -1.97 -3.29 -0.02
O -0.66 -3.76 0.02
H 0.64 -3.82 -0.06
Si 1.96 -3.40 0.05
O 2.91 -2.44 -0.00
H 3.60 -1.30 0.13
Si -2.67 -0.06 -0.12
O -1.31 -0.01 -0.00
H 0.01 0.00 0.03
Si 1.35 0.06 -0.03
O 2.54 0.05 -0.11
H -0.04 -2.64 -0.04
Si 0.02 -1.29 -0.06
O 0.03 1.34 0.04
H 0.03 2.63 0.14

Relaxed: Si9H8O9
Energy released: 2214 kcal/mol, ±2%

Heated to 2200 K, 1.5 ps at each temperature: Si6H6O5 and Si3H2O4